Geometry (computed, isolated molecules, Å, at the energy minimum)

**CC(=O)C[C@@H](N)C[C@H]1CO1, C7H13NO2**

Rotational constants (GHz): 1.579, 1.173, 0.813

23
CC(=O)C[C@@H](N)C[C@H]1CO1
H -0.240 3.025 0.738
H -1.210 1.511 -1.793
O 0.862 -0.897 1.787
C -1.377 0.541 0.185
C -0.257 2.814 -0.324
H 0.410 -2.282 -0.760
H 3.308 -0.745 1.182
C -1.155 -0.913 -0.252
C 0.316 -1.219 -0.521
H 3.035 -1.552 -0.388
H 2.798 0.185 -0.250
H -0.256 3.673 -0.982
N -1.686 -1.894 0.689
C -0.823 1.547 -0.779
C 1.252 -0.949 0.637
H -2.453 0.711 0.287
H 0.677 -0.663 -1.387
O 0.601 1.745 -0.733
H -1.682 -1.063 -1.199
H -0.923 0.696 1.163
H -1.221 -1.771 1.581
H -2.674 -1.737 0.838
C 2.700 -0.761 0.283

**CC(=O)C[C@@H](N)CCC#N, C7H12N2O**

Rotational constants (GHz): 2.908, 0.617, 0.596

22
CC(=O)C[C@@H](N)CCC#N
H 1.683 -0.516 0.189
H -1.921 -1.788 -2.749
H 1.538 1.960 1.763
H -2.745 -1.940 -1.208
H 0.415 -1.152 -1.790
C 2.184 0.185 2.636
C -2.409 -1.221 -1.956
O -1.703 0.915 -1.187
C 0.120 0.413 1.294
H -0.324 -1.785 -0.345
N 3.023 -0.562 2.911
C -0.116 -0.854 -0.879
N 1.210 1.283 -0.700
C 0.779 0.057 -0.036
H -0.712 1.092 1.113
H -0.280 -0.490 1.760
C -1.437 -0.261 -1.323
H 1.856 1.079 -1.450
H -3.263 -0.680 -2.351
H 0.406 1.750 -1.100
C 1.101 1.091 2.252
H 0.595 1.422 3.157

**CC(=O)C[C@@H](N)CO, C5H11NO2**

Rotational constants (GHz): 3.911, 1.139, 0.987

19
CC(=O)C[C@@H](N)CO
H 1.406 0.196 1.139
H -0.930 0.350 -0.813
H -2.741 -2.236 1.267
O -0.243 -2.011 1.056
H -0.929 0.988 0.810
C -2.495 -1.291 0.795
H -2.941 -0.466 1.350
O 0.930 1.954 -1.675
H 1.101 1.135 -2.154
H 0.971 2.490 0.277
H -2.914 -1.264 -0.212
C -1.001 -1.125 0.716
C 1.399 1.720 -0.363
H 2.491 1.817 -0.321
H 1.285 -1.564 -0.546
C 1.006 0.335 0.128
N 1.549 -0.629 -0.831
C -0.506 0.199 0.183
H 2.562 -0.598 -0.806

**CC(=O)C[C@@H](N)CS, C5H11NOS**

Rotational constants (GHz): 4.784, 0.693, 0.644

19
CC(=O)C[C@@H](N)CS
H -0.409 -1.161 -2.287
H 1.287 -1.062 -1.806
C 0.005 0.371 -0.832
C 0.399 -0.475 -2.034
C -0.745 0.150 1.595
H 0.016 -1.126 3.126
H -0.936 0.884 -1.064
S 0.705 0.474 -3.551
O -0.987 1.338 1.611
C -0.227 -0.548 0.356
H -1.590 -1.561 2.570
H 0.707 -1.054 0.617
H 0.782 1.891 0.250
N 1.083 1.300 -0.515
H -0.945 -1.334 0.100
H 1.225 1.916 -1.307
C -0.944 -0.717 2.810
H 1.954 0.847 -3.254
H -1.377 -0.133 3.616